**Conformers, computed (gas phase, atoms numbered as in the SMILES, hydrogens last, machine-learned potential, ±0.1 kcal/mol)**

O=C[C@]12CC[C@@H](/C=N/O)[C@@H](O)[C@@H]1CNCN2

conformer,shape,energy above the lowest (kcal/mol)
1,O1-C2-C3-C4 -85°; C5-C6-C7-N8 135°; C7-N8-O9-H24 178°; C6-C10-O11-H26 58°; C2 on C3 axial; N16 on C3 equatorial; C7 on C6 axial; O11 on C10 equatorial; C13 on C12 equatorial; C2 on C3 axial; C4 on C3 equatorial; C10 on C12 equatorial; hydrogen bond O11-H···N8 2.04 Å,0.00
2,O1-C2-C3-C4 119°; C5-C6-C7-N8 -14°; C7-N8-O9-H24 -178°; C6-C10-O11-H26 -77°; C2 on C3 axial; N16 on C3 equatorial; C7 on C6 axial; O11 on C10 equatorial; C13 on C12 equatorial; C2 on C3 axial; C4 on C3 equatorial; C10 on C12 equatorial,0.56
3,O1-C2-C3-C4 -114°; C5-C6-C7-N8 135°; C7-N8-O9-H24 180°; C6-C10-O11-H26 58°; hydrogen bond O11-H···N8 2.06 Å,0.68
4,O1-C2-C3-C4 119°; C5-C6-C7-N8 -115°; C7-N8-O9-H24 180°; C6-C10-O11-H26 -48°; C2 on C3 axial; N16 on C3 equatorial; C7 on C6 axial; O11 on C10 equatorial; C13 on C12 equatorial; C2 on C3 axial; C4 on C3 equatorial; C10 on C12 equatorial,0.97
5,O1-C2-C3-C4 -90°; C5-C6-C7-N8 -17°; C7-N8-O9-H24 -178°; C6-C10-O11-H26 -67°; C2 on C3 axial; N16 on C3 equatorial; C7 on C6 axial; O11 on C10 equatorial; C13 on C12 equatorial; C2 on C3 axial; C4 on C3 equatorial; C10 on C12 equatorial,2.01

COC(=O)C[C@](N)(O)[N+](=O)[O-]

conformer,shape,energy above the lowest (kcal/mol)
1,C1-O2-C3-O4 -1°; O2-C3-C5-C6 156°; C3-C5-C6-N7 177°; C5-C6-N7-H17 69°; C5-C6-O8-H19 -49°; hydrogen bond O8-H···O4 1.93 Å,0.00
2,C1-O2-C3-O4 1°; O2-C3-C5-C6 -168°; C3-C5-C6-N7 -56°; C5-C6-N7-H17 -178°; C5-C6-O8-H19 -67°; hydrogen bond N7-H···O4 2.15 Å,1.18
3,C1-O2-C3-O4 -5°; O2-C3-C5-C6 -57°; C3-C5-C6-N7 -175°; C5-C6-N7-H17 74°; C5-C6-O8-H19 -42°,1.60
4,C1-O2-C3-O4 -3°; O2-C3-C5-C6 -136°; C3-C5-C6-N7 -48°; C5-C6-N7-H17 -93°; C5-C6-O8-H19 -155°; hydrogen bond N7-H···O4 2.06 Å; hydrogen bond O8-H···O11 2.07 Å,1.77
5,C1-O2-C3-O4 0°; O2-C3-C5-C6 140°; C3-C5-C6-N7 63°; C5-C6-N7-H17 66°; C5-C6-O8-H19 174°; hydrogen bond N7-H···O4 2.17 Å,1.89

NC(=O)/C=C(/CC(=O)O)C1CC1

conformer,shape,energy above the lowest (kcal/mol)
1,H13-N1-C2-O3 -11°; N1-C2-C4-C5 -168°; C4-C5-C6-C7 -96°; C5-C6-C7-O8 30°; C6-C7-O9-H18 -177°,0.00
2,H13-N1-C2-O3 8°; N1-C2-C4-C5 56°; C4-C5-C6-C7 115°; C5-C6-C7-O8 -4°; C6-C7-O9-H18 179°,1.03
3,H13-N1-C2-O3 -10°; N1-C2-C4-C5 21°; C4-C5-C6-C7 -115°; C5-C6-C7-O8 14°; C6-C7-O9-H18 -177°,1.84
4,H13-N1-C2-O3 163°; N1-C2-C4-C5 -30°; C4-C5-C6-C7 -111°; C5-C6-C7-O8 -117°; C6-C7-O9-H18 179°,1.89

NC(=O)/C=C(\CC(=O)O)C1CC1

conformer,shape,energy above the lowest (kcal/mol)
1,H13-N1-C2-O3 0°; N1-C2-C4-C5 -159°; C4-C5-C6-C7 -93°; C5-C6-C7-O8 -97°; C6-C7-O9-H18 -2°; hydrogen bond O9-H···O3 1.72 Å,0.00
2,H13-N1-C2-O3 -7°; N1-C2-C4-C5 43°; C4-C5-C6-C7 -100°; C5-C6-C7-O8 57°; C6-C7-O9-H18 -179°; hydrogen bond N1-H···O8 2.05 Å,2.61
3,H13-N1-C2-O3 -6°; N1-C2-C4-C5 43°; C4-C5-C6-C7 -96°; C5-C6-C7-O8 78°; C6-C7-O9-H18 178°; hydrogen bond N1-H···O8 2.01 Å,3.11
4,H13-N1-C2-O3 8°; N1-C2-C4-C5 -177°; C4-C5-C6-C7 -77°; C5-C6-C7-O8 -13°; C6-C7-O9-H18 179°,3.72

C#Cc1ccncc1OC(C)=O

conformer,shape,energy above the lowest (kcal/mol)
1,C7-C8-O9-C10 -107°; C8-O9-C10-C11 -174°,0.00
2,C7-C8-O9-C10 -105°; C8-O9-C10-C11 7°,4.05

N#CCC(=O)C[C@H](O)C1CC1

conformer,shape,energy above the lowest (kcal/mol)
1,C2-C3-C4-O5 -129°; C3-C4-C6-C7 98°; C4-C6-C7-O8 -59°; C6-C7-O8-H17 -171°; C6-C7-C9-C10 -90°,0.00
2,C2-C3-C4-O5 1°; C3-C4-C6-C7 98°; C4-C6-C7-O8 -61°; C6-C7-O8-H17 -174°; C6-C7-C9-C10 -89°,0.78
3,C2-C3-C4-O5 -131°; C3-C4-C6-C7 -125°; C4-C6-C7-O8 -171°; C6-C7-O8-H17 -166°; C6-C7-C9-C10 -160°,1.08
4,C2-C3-C4-O5 -2°; C3-C4-C6-C7 -93°; C4-C6-C7-O8 60°; C6-C7-O8-H17 -168°; C6-C7-C9-C10 -159°,1.15
5,C2-C3-C4-O5 4°; C3-C4-C6-C7 -173°; C4-C6-C7-O8 -62°; C6-C7-O8-H17 66°; C6-C7-C9-C10 84°; hydrogen bond O8-H···O5 2.12 Å,1.24